Calculated proton affinities of O=[N+]([O-])c1cccc(CCCO)c1 (gas phase, 298.15 K, ±0.6 kcal/mol):

| ion formed | atom | proton affinity (kcal/mol) |
| --- | --- | --- |
| O=[N+]([O-])c1cccc(CCC[OH2+])c1 | O | 191.8 |